## Geometry, computed (gas phase, Å, at the energy minimum)

### N#CNC(=O)c1cccc(NN)c1, C8H8N4O

21
C8H8N4O
H -0.3051 0.7839 -1.5012
C 0.6962 -0.1485 0.1317
C -0.4391 0.2783 -0.5568
N 3.0968 0.1602 0.3535
C -0.6832 -1.0411 1.8777
C 0.5860 -0.8145 1.3481
C 4.3374 0.4155 -0.0954
O 2.1473 0.3215 -1.7014
N 5.4191 0.6243 -0.4521
C -1.8135 -0.6070 1.2105
H -3.6938 0.0263 -0.3808
H -2.2659 0.1421 -2.5195
H -0.7880 -1.5710 2.8134
N -2.8578 0.7996 -2.0217
N -2.8574 0.5188 -0.6438
H -2.7941 -0.7827 1.6337
C 2.0050 0.1288 -0.5204
C -1.7049 0.0586 -0.0204
H -2.4840 1.7275 -2.1640
H 1.4547 -1.2011 1.8620
H 2.9446 0.1805 1.3466

Rotational constants (GHz): 1.779, 0.417, 0.342

### N#CNC(=O)c1ncc(O)cc1CO, C8H7N3O3

21
C8H7N3O3
H -0.6496 2.2975 2.3794
C 1.1606 -0.4530 -1.8361
C -0.2379 -0.2038 0.3109
H 1.6456 -1.3660 -1.4856
C 0.6312 0.3239 -0.6508
N -0.6724 0.4965 1.3686
C -0.2860 1.7526 1.5193
N -1.4817 -1.9614 1.3525
N -2.5351 -4.2141 1.5965
H -1.6242 -1.2453 2.0520
O 0.1695 -0.7399 -2.7939
C -0.7481 -1.6046 0.2388
H 1.6930 2.1032 -1.2010
O -0.5556 -2.3707 -0.6811
H -0.3324 -1.4788 -2.4311
C 1.0254 1.6474 -0.4793
H 1.9103 0.1592 -2.3350
O 0.8958 3.6642 0.8472
H 1.4702 3.9894 0.1496
C 0.5660 2.3759 0.6067
C -2.0445 -3.1723 1.4725

Rotational constants (GHz): 1.170, 0.455, 0.334